Conformers (computed, gas phase, atoms numbered as in the SMILES, hydrogens last, from a machine-learned potential, ±0.004 eV):

**OB(O)[C@H]1CCC[C@H]2CC[C@H](CSc3cccc(Br)c3)CCC[C@@H]21**

conformer	shape	ΔE (eV)
1	H25-O1-B2-O3 180°; O1-B2-O3-H26 -179°; O1-B2-C4-C5 -86°; C10-C11-C12-S13 175°; C11-C12-S13-C14 -58°; B2 on C4 equatorial; C9 on C8 equatorial; C23 on C24 equatorial	0.000
2	H25-O1-B2-O3 -179°; O1-B2-O3-H26 180°; O1-B2-C4-C5 90°; C10-C11-C12-S13 174°; C11-C12-S13-C14 -62°; B2 on C4 equatorial; C9 on C8 equatorial; C23 on C24 equatorial	0.002
3	H25-O1-B2-O3 -1°; O1-B2-O3-H26 1°; O1-B2-C4-C5 -92°; C10-C11-C12-S13 60°; C11-C12-S13-C14 61°; B2 on C4 equatorial; C9 on C8 equatorial; C23 on C24 equatorial	0.032
4	H25-O1-B2-O3 -1°; O1-B2-O3-H26 2°; O1-B2-C4-C5 -90°; C10-C11-C12-S13 172°; C11-C12-S13-C14 177°; B2 on C4 equatorial; C9 on C8 equatorial; C23 on C24 equatorial	0.071
5	H25-O1-B2-O3 0°; O1-B2-O3-H26 2°; O1-B2-C4-C5 -91°; C10-C11-C12-S13 62°; C11-C12-S13-C14 175°; B2 on C4 equatorial; C9 on C8 equatorial; C23 on C24 equatorial	0.088

**OB(O)[C@H]1CCC[C@H]2CC[C@@H](CSc3cccc(Br)c3)CCC[C@H]21**

conformer	shape	ΔE (eV)
1	H25-O1-B2-O3 0°; O1-B2-O3-H26 179°; O1-B2-C4-C5 -178°; C10-C11-C12-S13 -173°; C11-C12-S13-C14 -92°; B2 on C4 equatorial; C9 on C8 equatorial; C23 on C24 axial	0.000
2	H25-O1-B2-O3 0°; O1-B2-O3-H26 179°; O1-B2-C4-C5 -178°; C10-C11-C12-S13 -55°; C11-C12-S13-C14 -170°; B2 on C4 equatorial; C9 on C8 equatorial; C23 on C24 axial	0.072
3	H25-O1-B2-O3 0°; O1-B2-O3-H26 179°; O1-B2-C4-C5 179°; C10-C11-C12-S13 -168°; C11-C12-S13-C14 -91°; B2 on C4 equatorial; C9 on C8 equatorial; C23 on C24 axial	0.122
4	H25-O1-B2-O3 179°; O1-B2-O3-H26 0°; O1-B2-C4-C5 -1°; C10-C11-C12-S13 72°; C11-C12-S13-C14 -171°; B2 on C4 equatorial; C9 on C8 equatorial; C23 on C24 axial	0.165
5	H25-O1-B2-O3 -1°; O1-B2-O3-H26 0°; O1-B2-C4-C5 7°; C10-C11-C12-S13 -175°; C11-C12-S13-C14 173°; B2 on C4 equatorial; C9 on C8 equatorial; C23 on C24 axial	0.206

**O=[N+]([O-])c1ccc(CO[SiH2]C2CC2)cc1**

conformer	shape	ΔE (eV)
1	O1-N2-C4-C5 -1°; C6-C7-C8-O9 -33°; C7-C8-O9-Si10 -84°; C8-O9-Si10-C11 59°; O9-Si10-C11-C12 -153°	0.000
2	O1-N2-C4-C5 -1°; C6-C7-C8-O9 42°; C7-C8-O9-Si10 69°; C8-O9-Si10-C11 45°; O9-Si10-C11-C12 -155°	0.018
3	O1-N2-C4-C5 2°; C6-C7-C8-O9 -33°; C7-C8-O9-Si10 -73°; C8-O9-Si10-C11 -44°; O9-Si10-C11-C12 153°	0.020
4	O1-N2-C4-C5 180°; C6-C7-C8-O9 -180°; C7-C8-O9-Si10 172°; C8-O9-Si10-C11 -175°; O9-Si10-C11-C12 -152°	0.036
5	O1-N2-C4-C5 178°; C6-C7-C8-O9 -13°; C7-C8-O9-Si10 -175°; C8-O9-Si10-C11 173°; O9-Si10-C11-C12 35°	0.038